Enthalpies of isomers (calculated, isolated molecules, 298.15 K, machine-learned potential, ±0.6 kcal/mol)

**C11H16N2O2**

isomer: ΔH relative to the lowest isomer listed (kcal/mol)
CC(=O)NCOc1cccc(N(C)C)c1: 18.7
NC[C@@H](N)C(=O)OCCc1ccccc1: 8.9
O=C(NCCO)NCCc1ccccc1: 0.0

**C3H6N2O4S**

CS(=O)(=O)/C=N/C[N+](=O)[O-]: 113.2
O=C(NCS)OC[N+](=O)[O-]: 72.2
O=C(NC[N+](=O)[O-])OCS: 70.2
C[S@@](=O)NC(=O)NC(=O)O: 0.0